Torsional profiles, calculated (gas phase, the rest relaxed at each angle, atoms numbered as in the SMILES, hydrogens last, machine-learned potential, ±0.4 kJ/mol)

COc1ccc(-c2cncs2)cc1

| C5-C6-C7-C8 angle (degrees) | relative energy (kJ/mol) |
| --- | --- |
| -150 | 0 |
| -120 | 4 |
| -90 | 8 |
| -60 | 4 |
| -30 | 0 |
| 0 | 1 |
| 30 | 0 |
| 60 | 4 |
| 90 | 8 |
| 120 | 4 |
| 150 | 0 |
| 180 | 2 |

Cc1cccc([Si](C)(C)C)c1

| C5-C6-Si7-C8 angle (degrees) | relative energy (kJ/mol) |
| --- | --- |
| -150 | 1 |
| -120 | 0 |
| -90 | 1 |
| -60 | 0 |
| -30 | 1 |
| 0 | 0 |
| 30 | 1 |
| 60 | 0 |
| 90 | 1 |
| 120 | 0 |
| 150 | 1 |
| 180 | 0 |

C=C[C@@H](C)OC#N

| C1-C2-C3-C4 angle (degrees) | relative energy (kJ/mol) |
| --- | --- |
| -150 | 11 |
| -120 | 5 |
| -90 | 6 |
| -60 | 12 |
| -30 | 10 |
| 0 | 5 |
| 30 | 7 |
| 60 | 12 |
| 90 | 6 |
| 120 | 1 |
| 150 | 1 |
| 180 | 11 |